Geometry, calculated (isolated molecules, Å, at the energy minimum)

53
C19H29N3O2
H 0.826 -0.951 -1.996
H -2.890 2.284 1.912
H -2.843 -1.248 -0.042
H 2.692 1.497 1.209
C 2.393 -1.594 -0.696
C 0.996 0.909 0.039
C -0.401 0.645 0.065
N -0.884 1.270 3.685
H 1.489 -2.495 -3.750
C -0.468 1.106 2.383
C -2.279 -1.552 2.602
H 2.148 -0.090 -3.807
H -2.494 -1.971 3.584
C 1.358 1.821 -2.281
H -4.166 -0.072 -0.161
H 0.178 1.797 5.466
H 4.638 -1.005 -2.301
H 4.583 -0.426 -3.960
H 4.211 0.673 -2.637
N -2.994 -0.287 2.472
C -4.429 -0.529 2.586
H -2.585 1.557 -1.198
C -1.161 0.725 1.229
H 1.762 -1.565 0.191
O -3.352 1.706 1.300
C 2.632 -0.766 -3.099
C 1.854 -0.655 -1.774
C 0.229 1.621 4.405
H -4.972 0.398 2.433
H 2.943 -2.186 -4.702
H -1.789 0.977 4.017
C -3.088 -0.186 -0.049
H -4.787 -1.278 1.868
C -2.377 0.484 -1.202
H 2.429 -2.625 -1.043
H -2.676 0.064 -2.158
O -0.969 0.281 -1.124
C 2.528 -2.168 -3.693
N 1.311 1.721 3.680
C 4.097 -0.353 -2.987
H 3.399 -1.305 -0.387
H -2.584 -2.293 1.851
H 0.414 1.531 -2.737
C 1.808 0.793 -1.238
H -1.206 -1.397 2.519
C 1.630 1.289 1.210
H 2.830 1.054 -0.946
H -4.639 -0.901 3.588
C -2.649 0.469 1.255
H 2.102 1.932 -3.068
H 1.225 2.795 -1.810
C 0.898 1.394 2.395
H 3.080 -2.898 -3.101

Structure: CC(C)[C@@H](C)[C@@H](C)c1cc2nc[nH]c2c2c1OCC[C@@]2(O)N(C)C

53
C19H29N3O2
C 1.245 1.904 4.035
H -0.458 1.953 1.029
H 0.471 -0.339 2.555
C -2.193 -1.240 0.360
H -2.443 2.034 2.434
C 1.144 0.121 0.597
C -0.328 2.269 2.068
H 0.373 -3.618 -3.736
C 2.601 -0.287 2.589
C -2.140 -2.079 -0.898
H 2.584 0.754 -4.731
C 0.861 -0.108 -2.145
C 1.972 0.554 -1.617
H 0.459 -0.589 -4.155
O -0.891 -1.042 0.902
H 3.430 0.349 2.273
H -2.642 -0.267 0.143
N 1.028 -0.064 -3.511
C 2.111 0.665 -0.233
H -0.363 -3.958 -2.168
O -2.258 -0.324 -2.438
C -2.088 -2.759 -3.796
C 0.040 -3.160 -2.806
H 0.651 1.181 4.597
H -2.853 -2.016 -3.990
H -1.734 0.366 -2.855
C 0.025 -0.535 0.022
H 2.629 -0.355 3.675
C -0.144 -0.673 -1.353
C 1.259 0.263 2.102
H -2.524 -3.578 -3.209
N 2.804 0.991 -2.640
C -0.358 3.794 2.076
H -0.254 4.192 3.086
H -1.495 0.623 2.896
C -1.360 -1.324 -1.967
H 0.448 4.205 1.467
C 2.211 0.593 -3.733
H 2.968 1.178 0.182
H 2.771 -1.283 2.184
C 1.039 1.730 2.531
H -3.150 -2.271 -1.259
H 0.953 2.902 4.361
H -1.747 -3.173 -4.744
H 2.288 1.764 4.312
H -1.304 4.162 1.677
H -1.476 2.078 3.902
C -1.498 1.713 2.874
N -0.950 -2.138 -3.125
H -1.656 -3.030 -0.675
H 0.901 -2.720 -2.308
H -2.762 -1.730 1.146
H 1.802 2.326 2.016

Structure: CC(C)[C@@H](C)[C@H](C)c1cc2nc[nH]c2c2c1OCC[C@]2(O)N(C)C